Calculated isomers (gas phase, 298.15 K, from a machine-learned potential, ±1.1 kJ/mol):

**C5H7F3O2S**

isomer: ΔH relative to the lowest isomer listed (kJ/mol)
C=C[C@@H](OC(F)(F)F)[S@@](C)=O: 0
C=C[C@@H](OC(F)(F)F)[S@](C)=O: 3

**C15H16O**

C=C[C@@H](O/C=C/C#CC)c1ccc(C)cc1: 0
C=C[C@@H](O/C=C\C#CC)c1ccc(C)cc1: 2

**C11H18FN2OPS**

C#CC[P@@](C)CC(=O)N[C@@]1(N(C)C)C[C@@]1(F)S: 0
C#CC[P@@](C)CC(=O)N[C@@]1(N(C)C)C[C@]1(F)S: 3
C#CC[P@@](C)CC(=O)N[C@]1(N(C)C)C[C@]1(F)S: 7
C#CC[P@@](C)CC(=O)N[C@]1(N(C)C)C[C@@]1(F)S: 10